Calculated bonds broken and formed (isolated molecules, 298.15 K, bond dissociation enthalpies in kcal/mol, ±0.6 kcal/mol)

CC(=O)OC(O)C(=O)OCC1CC1 + hydrogen sulfide, S → SCC1CC1 + CC(=O)OC(O)C(=O)O; broken C-O in CC(=O)OC(O)C(=O)OCC1CC1 89.7, S-H in hydrogen sulfide, S 90.9; formed C-S in SCC1CC1 72.3, O-H in CC(=O)OC(O)C(=O)O 111.8; ΔH 180.6 - 184.1 = -3.5 kcal/mol

CC(=O)OC(O)C(=O)OCCl + chlorine, ClCl → hydrogen chloride, Cl + CC(=O)OC(O)C(=O)OC(Cl)Cl; broken H-C in CC(=O)OC(O)C(=O)OCCl 98.5, Cl-Cl in chlorine, ClCl 57.8; formed H-Cl in hydrogen chloride, Cl 103.0, C-Cl in CC(=O)OC(O)C(=O)OC(Cl)Cl 77.9; ΔH 156.3 - 180.9 = -24.6 kcal/mol